Geometry (calculated, isolated molecules, Å, at the energy minimum)

O=C(Nc1cccnc1)[C@H]1CS[C@@H]2CCC[C@@H]21, C13H16N2OS:

Rotational constants (GHz): 1.010, 0.234, 0.212

33
O=C(Nc1cccnc1)[C@H]1CS[C@@H]2CCC[C@@H]21
H -4.0020 -0.8058 -0.7291
H 0.0421 1.0481 3.2159
C 2.5479 3.0886 3.5281
H -3.4187 0.3060 -1.9717
H -2.7257 -2.6515 -1.7235
H -0.4339 0.4920 -2.0374
C -1.8735 -0.2936 -0.6121
H 0.1765 -0.1731 1.3312
H -0.3760 -3.1085 -0.6445
H 3.3271 1.6834 0.5415
H -1.4350 -0.7309 -3.6861
C -2.7665 -1.7276 -2.3021
C -1.3645 -1.3332 -2.7809
C -0.1026 -2.2320 -0.0588
H 0.5909 -2.5379 0.7226
H -1.8646 0.6904 -0.1473
C -3.1615 -0.5779 -1.3819
C 0.4676 -1.1496 -0.9728
C 2.8022 1.8983 1.4561
C 1.6169 1.2342 1.7621
O 2.2970 0.3746 -0.9252
H 4.1809 3.3787 2.1721
C -0.7378 -0.4798 -1.6476
C 3.2645 2.8407 2.3668
H -0.7479 -2.1993 -3.0205
C 1.3620 -0.1074 -0.3100
N 1.4097 2.4544 3.8294
H 1.1063 -1.5987 -1.7332
S -1.5928 -1.5301 0.7137
H -3.4662 -1.8791 -3.1214
H 2.8914 3.8198 4.2474
N 1.0182 0.2533 0.9595
C 0.9681 1.5537 2.9598

CSCCCCOO, C5H12O2S:

Rotational constants (GHz): 1.926, 1.437, 1.002

20
CSCCCCOO
H 0.5579 -1.2751 -2.2519
H 0.3306 1.0663 -1.5903
S -1.5392 0.9953 0.4928
C -1.0153 0.6399 2.1772
H 0.0465 0.4098 2.2149
C -1.4287 -0.6645 -0.2379
H 0.3710 -1.2432 0.7943
O 1.5338 2.3231 0.0558
O 1.6361 0.8849 -0.0174
C 0.9298 -0.9787 -1.2682
H -1.7669 -0.5388 -1.2684
C 1.2269 0.5052 -1.3225
H -2.1774 -1.2715 0.2717
H -1.2042 1.5388 2.7593
H -0.2738 -2.4447 -0.2933
H -1.5997 -0.1787 2.5934
C -0.0773 -1.3753 -0.1896
H 0.5805 2.4001 0.2279
H 1.8571 -1.5288 -1.1023
H 2.0121 0.7360 -2.0454